Proton affinities, calculated (gas phase, 298.15 K, ±0.4 kcal/mol)

CSC(=O)C(N)=O:

{"ion_formed": "CSC(=O)C(N)=[OH+]", "atom": "O", "proton_affinity_kcal_per_mol": 201.4}
{"ion_formed": "CSC(=[OH+])C(N)=O", "atom": "O", "proton_affinity_kcal_per_mol": 195.8}
{"ion_formed": "C[SH+]C(=O)C(N)=O", "atom": "S", "proton_affinity_kcal_per_mol": 184.8}

CC(C)C=O:

{"ion_formed": "CC(C)C=[OH+]", "atom": "O", "proton_affinity_kcal_per_mol": 188.4}